Calculated electron affinities of radicals (isolated molecules, 298.15 K, ±1.9 kJ/mol):

| radical | anion | electron affinity (kJ/mol) |
| --- | --- | --- |
| O=C(O)[C]1NCCS1 | O=C(O)[C-]1NCCS1 | 117.8 |
| [O]C(=O)C1NCCS1 | O=C([O-])C1NCCS1 | 351.8 |